## Calculated conformers of COC(=O)[C@@H]1COCN[C@H]1C(F)F (isolated molecules, atoms numbered as in the SMILES, hydrogens last, ±0.004 eV)

conformer: shape | ΔE (eV)
- 1: C1-O2-C3-O4 3°; O2-C3-C5-C6 -116°; N9-C10-C11-F12 180°; C3 on C5 equatorial; C11 on C10 equatorial | 0.000
- 2: C1-O2-C3-O4 -2°; O2-C3-C5-C6 -64°; N9-C10-C11-F12 70°; C3 on C5 axial; C11 on C10 axial | 0.024
- 3: C1-O2-C3-O4 0°; O2-C3-C5-C6 -71°; N9-C10-C11-F12 58°; C3 on C5 equatorial; C11 on C10 equatorial | 0.045
- 4: C1-O2-C3-O4 -3°; O2-C3-C5-C6 74°; N9-C10-C11-F12 180°; C3 on C5 equatorial; C11 on C10 equatorial | 0.046
- 5: C1-O2-C3-O4 3°; O2-C3-C5-C6 -114°; N9-C10-C11-F12 -67°; C3 on C5 equatorial; C11 on C10 equatorial | 0.110